## Computed geometry and vibrations (isolated molecules, Å, at the energy minimum)

### C#CNC(=O)n1ncc(NCc2nnno2)n1, C7H6N8O2

23
C7H6N8O2
C -1.4216 1.3051 -2.3590
N 2.2940 -1.2941 2.1069
O -0.8899 1.0865 -3.5459
C 3.5106 -1.8567 2.2576
H 5.5527 -2.7939 2.5200
N -1.0531 2.4271 -1.8260
H -2.0223 -0.6870 -1.9872
N -2.5514 0.4749 -0.3485
N -0.0528 -0.0937 2.1256
H -1.8316 0.9393 2.5150
C 1.6474 -1.3095 0.8986
N -0.2008 2.9714 -2.7646
H 1.8412 -0.8319 2.8797
N -0.0741 2.2451 -3.7669
C -1.4434 0.1682 0.4213
C 4.5944 -2.3558 2.4008
H -2.9636 1.3587 -0.0934
C -2.3825 0.3167 -1.7745
N 0.3927 -0.6394 0.9932
C -1.2202 0.4258 1.7953
O 2.0349 -1.8002 -0.1183
N -0.4127 -0.4972 -0.0675
H -3.3480 0.4404 -2.2622

Harmonic vibrations (cm^-1): 21, 37, 44, 58, 91, 93, 143, 157, 196, 223, 288, 330, 354, 387, 419, 430, 518, 519, 544, 561, 594, 638, 654, 665, 688, 693, 714, 735, 750, 784, 848, 889, 975, 979, 1002, 1042, 1044, 1087, 1094, 1136, 1190, 1222, 1275, 1308, 1321, 1364, 1409, 1433, 1442, 1445, 1471, 1529, 1556, 1587, 1617, 1848, 2228, 3083, 3139, 3274, 3474, 3592, 3596
Zero-point energy: 4.205 eV
Entropy at 298.15 K (vibrations below 60 cm^-1 counted as 60): 516.2 J/(mol K)
Rotational constants (GHz): 0.905, 0.253, 0.219

### CC(=O)Nc1ccc(F)o1, C6H6FNO2

16
C6H6FNO2
N 0.0431 -0.4933 0.6309
F 2.8171 2.9491 -0.2852
H 0.9196 2.8653 -2.4513
H -0.8124 0.7560 -1.9247
H -2.2023 -2.0874 1.9407
C -1.3102 -2.3630 1.3812
C 1.7869 2.1950 -0.5866
C 0.9238 2.1926 -1.6150
C 0.0221 1.0951 -1.3434
O -1.7219 -1.1305 -0.6312
O 1.5362 1.2198 0.3138
C 0.4446 0.5574 -0.1771
H -0.4872 -2.5093 2.0772
C -1.0361 -1.2921 0.3570
H 0.5925 -0.6616 1.4544
H -1.5156 -3.2931 0.8594

Harmonic vibrations (cm^-1): 30, 55, 91, 146, 249, 288, 325, 359, 427, 488, 575, 604, 614, 670, 683, 787, 789, 831, 952, 989, 1016, 1029, 1037, 1058, 1226, 1247, 1275, 1314, 1386, 1410, 1479, 1498, 1568, 1667, 1696, 1762, 3059, 3139, 3158, 3288, 3309, 3657
Zero-point energy: 3.176 eV
Entropy at 298.15 K (vibrations below 60 cm^-1 counted as 60): 402.8 J/(mol K)
Rotational constants (GHz): 4.305, 0.692, 0.598

### CC[Si](C)(C)c1ncsc1C#N, C8H12N2SSi

24
C8H12N2SSi
H 2.8000 -0.5262 0.6826
C 1.8694 -0.8877 1.1197
H -1.0614 -2.3423 0.8803
H -0.8137 -0.6074 2.7109
Si 0.4592 -0.6989 -0.0769
H 1.4327 4.1495 0.1019
C -0.6421 1.7471 -1.2529
H -1.9400 -1.1914 -0.0955
H -1.6996 0.5472 1.7250
H 1.6906 -0.3139 2.0287
S -0.4453 3.4543 -1.3030
C 0.7968 -1.5714 -1.6884
C -1.5677 -0.5160 1.9290
H 2.0028 -1.9353 1.3944
H 0.9137 -2.6440 -1.5256
N -2.4962 0.5360 -2.5733
H -2.5071 -0.8920 2.3318
C 0.2980 1.1547 -0.4354
H 1.7132 -1.2005 -2.1486
C 0.8814 3.2831 -0.2297
C -1.1575 -1.2740 0.6637
H -0.0217 -1.4274 -2.3947
C -1.6663 1.0912 -1.9835
N 1.1610 2.0655 0.1397

Harmonic vibrations (cm^-1): 18, 49, 85, 92, 126, 141, 146, 155, 164, 177, 197, 228, 238, 286, 338, 374, 448, 500, 532, 551, 624, 653, 680, 698, 705, 715, 765, 801, 825, 828, 848, 868, 913, 979, 988, 1044, 1152, 1226, 1267, 1276, 1292, 1297, 1307, 1414, 1417, 1454, 1458, 1461, 1466, 1472, 1474, 1508, 1516, 2271, 3020, 3029, 3033, 3034, 3066, 3104, 3109, 3112, 3118, 3118, 3126, 3226
Zero-point energy: 4.996 eV
Entropy at 298.15 K (vibrations below 60 cm^-1 counted as 60): 509.2 J/(mol K)
Rotational constants (GHz): 0.948, 0.572, 0.482

### O=S(=O)(c1ncncc1F)c1ccnc2ccccc12, C13H8FN3O2S

28
C13H8FN3O2S
C -1.9199 -1.6974 -0.9484
F -1.0673 -2.3071 -1.7629
N 3.2385 -0.3314 -0.3279
C 0.2638 1.4289 1.0494
H 3.5252 -1.1418 -2.1784
H -0.7230 1.7614 0.7634
N -3.6319 -1.8581 0.6752
C 2.8459 0.6277 1.8061
H 3.8456 0.3106 2.0646
C 2.8253 -0.6205 -1.5377
O -1.0020 0.2542 -3.1795
C 2.3825 0.3313 0.5028
S -0.9252 0.7511 -1.8418
H 1.2314 -0.5831 -3.0226
C 1.0733 0.7313 0.1180
H 0.1218 2.2343 3.0083
H 2.3992 1.5228 3.6841
N -2.8115 0.2730 0.0005
C 2.0414 1.2962 2.6901
H -2.7701 -3.5255 -0.2137
C -1.9722 -0.3168 -0.8404
C -3.6039 -0.5254 0.7126
C 0.7443 1.6989 2.3058
C 1.5383 -0.3014 -2.0264
C 0.6802 0.3739 -1.2020
H -4.2907 -0.0425 1.3923
O -1.2594 2.1003 -1.5309
C -2.7798 -2.4449 -0.1606

Harmonic vibrations (cm^-1): 24, 38, 47, 101, 138, 161, 175, 178, 226, 259, 271, 288, 314, 342, 421, 451, 459, 470, 491, 516, 531, 542, 557, 589, 602, 612, 648, 677, 713, 770, 780, 799, 826, 834, 859, 876, 894, 937, 987, 991, 994, 995, 1010, 1042, 1075, 1120, 1153, 1156, 1174, 1192, 1210, 1224, 1245, 1249, 1296, 1324, 1328, 1387, 1403, 1415, 1438, 1454, 1466, 1494, 1542, 1598, 1605, 1613, 1627, 1661, 3175, 3190, 3193, 3202, 3212, 3214, 3218, 3220
Zero-point energy: 5.301 eV
Entropy at 298.15 K (vibrations below 60 cm^-1 counted as 60): 518.4 J/(mol K)
Rotational constants (GHz): 0.494, 0.282, 0.244

### CC(=O)c1cccc(C(C)(C)C)n1, C11H15NO

28
C11H15NO
H -2.5626 1.8466 1.1788
H -1.7409 -2.7688 -0.6232
H 2.1409 -0.4860 -1.7649
C -1.8749 2.3916 1.8234
C 1.5673 0.2362 -1.2055
H 1.1756 -1.9480 1.5598
H -2.3871 3.2008 2.3334
H 1.3473 3.5581 -0.5588
C -1.3962 -1.7411 -0.7424
H 2.7270 1.9129 -1.8820
C 0.0571 -1.6220 -0.2751
C 0.0914 2.0070 0.2125
C 1.8967 1.5854 -1.2722
C -0.7509 2.9641 1.0085
H 1.9694 -2.5316 -0.7876
H -2.0394 -1.0855 -0.1586
O -0.5096 4.1533 0.9758
H 0.8734 -2.3346 -2.1647
C 0.4930 -0.1715 -0.4140
C 1.1474 2.4978 -0.5506
H 0.5726 -3.5888 -0.9656
N -0.2303 0.7148 0.2838
C 0.9252 -2.5663 -1.1002
C 0.1477 -2.0175 1.2013
H -1.4893 -1.4686 -1.7945
H -0.4740 -1.3633 1.8096
H -0.1913 -3.0458 1.3322
H -1.4852 1.6708 2.5406

Harmonic vibrations (cm^-1): 35, 49, 118, 130, 138, 156, 233, 247, 277, 310, 320, 326, 330, 368, 382, 426, 438, 526, 529, 549, 606, 677, 680, 763, 804, 833, 893, 941, 950, 958, 965, 968, 1010, 1017, 1045, 1049, 1052, 1108, 1131, 1166, 1193, 1247, 1255, 1281, 1315, 1338, 1393, 1396, 1400, 1426, 1447, 1466, 1473, 1484, 1490, 1496, 1499, 1507, 1513, 1531, 1620, 1632, 1755, 3028, 3030, 3033, 3056, 3102, 3104, 3107, 3111, 3126, 3128, 3129, 3170, 3192, 3223, 3227
Zero-point energy: 6.474 eV
Entropy at 298.15 K (vibrations below 60 cm^-1 counted as 60): 470.5 J/(mol K)
Rotational constants (GHz): 1.395, 0.545, 0.429

### CP(C)[C@H]1O[C@@H]1c1ccc(N)cc1, C10H14NOP

27
C10H14NOP
H 3.0564 0.9500 3.1394
O 0.3916 1.4770 0.7698
H 4.1046 2.5845 -0.3499
H -2.4570 -2.0559 -2.8963
H -1.4858 -0.0808 1.5236
N -4.2511 -2.6603 -1.0337
C 1.3064 0.3644 0.7955
C 0.3824 0.5621 -0.3314
H 0.7917 0.9768 -1.2475
C -2.2405 -1.6351 -1.9229
C -1.6899 -0.5294 0.5607
C 3.2387 1.6188 2.2991
H -3.4723 -1.5145 1.2267
C -2.8070 -1.3320 0.3925
H 4.2481 2.0159 2.3989
C -1.1268 -0.8246 -1.7482
H 2.3419 2.7884 -0.2550
H 2.5215 2.4389 2.3304
C -3.0933 -1.9014 -0.8514
H -0.4788 -0.6242 -2.5921
C -0.8316 -0.2698 -0.5065
H -4.2053 -3.3074 -1.8029
H 3.0728 1.7172 -1.4791
C 3.1451 2.0792 -0.4549
H -4.5882 -3.1087 -0.1984
H 1.0170 -0.4057 1.5075
P 3.1094 0.6765 0.7263

Harmonic vibrations (cm^-1): 37, 58, 61, 100, 169, 176, 197, 205, 222, 263, 277, 290, 348, 386, 411, 417, 450, 525, 566, 624, 648, 683, 715, 730, 758, 786, 829, 833, 842, 847, 866, 882, 911, 927, 955, 974, 976, 1032, 1087, 1102, 1134, 1143, 1193, 1225, 1269, 1301, 1307, 1313, 1326, 1342, 1355, 1437, 1467, 1473, 1478, 1483, 1488, 1564, 1636, 1658, 1676, 3032, 3034, 3099, 3124, 3125, 3126, 3127, 3132, 3167, 3172, 3183, 3194, 3568, 3671
Zero-point energy: 6.025 eV
Entropy at 298.15 K (vibrations below 60 cm^-1 counted as 60): 487.1 J/(mol K)
Rotational constants (GHz): 2.298, 0.284, 0.268